Relaxed molecules: calculated positions (pm); atoms in no particular order

atom,x (pm),y (pm),z (pm)
C1,68.1,123.6,-83.9
Cl2,-174.7,-125.4,119.6
F3,63.0,69.7,139.5
C4,29.8,18.8,13.6
C5,-121.6,2.7,9.3
N6,94.4,205.7,-160.8
H7,-168.6,95.4,40.3
H8,68.1,-175.1,45.7
H9,197.0,-89.9,-15.3
N10,96.8,-101.0,-16.9
H11,-152.4,-24.3,-91.2

SMILES: N#C[C@@](N)(F)CCl

---

atom,x (pm),y (pm),z (pm)
C1,-15.0,-13.9,96.9
H2,-52.2,-115.1,102.6
H3,-105.2,210.1,377.9
H4,182.7,82.0,66.5
H5,113.8,-142.7,-209.0
H6,-37.5,-177.8,-308.7
C7,118.8,3.8,28.6
C8,-50.3,72.0,206.5
H9,169.2,-86.4,-2.6
C10,-5.6,44.4,-43.4
H11,-25.5,150.6,-47.0
C12,-59.4,-33.9,-156.8
H13,-163.6,-16.0,-180.8
C14,-79.5,145.9,297.4
C15,9.3,-123.0,-228.2

SMILES: C#C[C@@H]1C[C@H]1C=C